**Computed electron affinities of radicals (gas phase, 298.15 K, ±2 kJ/mol)**

{"radical": "C[C](CCC(N)=O)C(=O)N=[N+]=[N-]", "anion": "C[C-](CCC(N)=O)C(=O)N=[N+]=[N-]", "electron_affinity_kj_per_mol": 256.9}
{"radical": "CC(C[CH]C(N)=O)C(=O)N=[N+]=[N-]", "anion": "CC(C[CH-]C(N)=O)C(=O)N=[N+]=[N-]", "electron_affinity_kj_per_mol": 173.9}
{"radical": "CC(CCC([NH])=O)C(=O)N=[N+]=[N-]", "anion": "CC(CCC([NH-])=O)C(=O)N=[N+]=[N-]", "electron_affinity_kj_per_mol": 299.9}
{"radical": "CC(C[CH]C(N)=O)C(C)(C)C", "anion": "CC(C[CH-]C(N)=O)C(C)(C)C", "electron_affinity_kj_per_mol": 148.3}
{"radical": "CC(CCC([NH])=O)C(C)(C)C", "anion": "CC(CCC([NH-])=O)C(C)(C)C", "electron_affinity_kj_per_mol": 282.0}
{"radical": "CC(C[CH]C(N)=O)C(F)(F)F", "anion": "CC(C[CH-]C(N)=O)C(F)(F)F", "electron_affinity_kj_per_mol": 177.5}
{"radical": "CC(CCC([NH])=O)C(F)(F)F", "anion": "CC(CCC([NH-])=O)C(F)(F)F", "electron_affinity_kj_per_mol": 303.2}
{"radical": "CC(C[CH]C(N)=O)OS(C)(=O)=O", "anion": "CC(C[CH-]C(N)=O)OS(C)(=O)=O", "electron_affinity_kj_per_mol": 201.6}
{"radical": "CC(CCC([NH])=O)OS(C)(=O)=O", "anion": "CC(CCC([NH-])=O)OS(C)(=O)=O", "electron_affinity_kj_per_mol": 310.8}
{"radical": "[CH2]S(=O)(=O)OC(C)CCC(N)=O", "anion": "[CH2-]S(=O)(=O)OC(C)CCC(N)=O", "electron_affinity_kj_per_mol": 276.6}
{"radical": "C[C](CCC(N)=O)S(C)(=O)=O", "anion": "C[C-](CCC(N)=O)S(C)(=O)=O", "electron_affinity_kj_per_mol": 214.6}
{"radical": "CC(C[CH]C(N)=O)S(C)(=O)=O", "anion": "CC(C[CH-]C(N)=O)S(C)(=O)=O", "electron_affinity_kj_per_mol": 205.9}
{"radical": "CC(CCC([NH])=O)S(C)(=O)=O", "anion": "CC(CCC([NH-])=O)S(C)(=O)=O", "electron_affinity_kj_per_mol": 303.1}
{"radical": "[CH2]S(=O)(=O)C(C)CCC(N)=O", "anion": "[CH2-]S(=O)(=O)C(C)CCC(N)=O", "electron_affinity_kj_per_mol": 258.8}
{"radical": "C[C](CCC1CC1)C(=O)O", "anion": "C[C-](CCC1CC1)C(=O)O", "electron_affinity_kj_per_mol": 150.3}
{"radical": "CC(CCC1CC1)C([O])=O", "anion": "CC(CCC1CC1)C(=O)[O-]", "electron_affinity_kj_per_mol": 334.9}
{"radical": "C[C](CCC1CC1)C(N)=O", "anion": "C[C-](CCC1CC1)C(N)=O", "electron_affinity_kj_per_mol": 121.6}
{"radical": "CC(CCC1CC1)C([NH])=O", "anion": "CC(CCC1CC1)C([NH-])=O", "electron_affinity_kj_per_mol": 287.4}
{"radical": "CC(CCC1CC1)OP([O])(=O)O", "anion": "CC(CCC1CC1)OP(=O)([O-])O", "electron_affinity_kj_per_mol": 426.0}
{"radical": "[CH2]S(=O)(=O)OC(C)CCC1CC1", "anion": "[CH2-]S(=O)(=O)OC(C)CCC1CC1", "electron_affinity_kj_per_mol": 234.3}